## Geometry, computed (gas phase, Å, at the energy minimum)

17
C6H8N2O
C -1.7026 -1.4712 0.2380
N -0.2821 0.1398 1.2518
N 0.3122 -0.8143 -0.8397
H 2.5409 0.3093 -0.3810
O -2.8493 -2.1971 0.3190
C 1.4879 2.1870 -0.5182
C 0.5331 -0.0036 0.1983
C 1.7657 0.8474 0.1611
H -2.9313 -2.7512 -0.4606
C -1.3911 -0.5919 1.2673
H -2.0562 -0.4869 2.1150
H 2.3864 2.8013 -0.5394
H -0.9794 -2.2044 -1.6554
H 2.1015 1.0124 1.1832
H 1.1545 2.0331 -1.5437
C -0.8027 -1.5431 -0.8129
H 0.7126 2.7333 0.0173
SMILES: CCc1ncc(O)cn1

23
C8H10O5
C 1.6106 -1.2099 -0.0109
C -0.8729 0.8649 -0.9491
H -1.5750 -0.9855 -0.1781
H -0.4740 1.8433 -0.6977
C -2.2900 0.6289 1.0995
H -0.5483 -0.7763 -2.3727
O -1.5591 1.4391 2.0419
C -1.2368 -0.0261 0.2052
H -2.8678 -0.1087 1.6550
O 1.2138 -0.0973 0.6463
C -0.5470 0.3004 -2.2555
H 2.9956 -0.2500 -1.2985
C 2.9957 -1.0416 -0.5512
H 3.6688 -0.7400 0.2475
H 3.3240 -1.9733 -0.9967
O 0.5355 1.5275 2.8401
O -1.8328 0.8811 -2.0043
H -0.1989 -1.0893 1.7728
O 0.9121 -2.1819 -0.1323
H 0.0763 0.8606 -2.9397
H -2.9627 1.2818 0.5516
C -0.2772 1.0213 2.1304
C -0.0897 -0.1688 1.1963
SMILES: CC(=O)O[C@H]1C(=O)OC[C@H]1[C@H]1CO1

26
C9H15NS
C -0.8969 0.8301 -1.2696
H -1.3114 2.7985 -0.4719
H -1.4723 -0.0044 -1.6806
H 0.6754 0.5408 -2.7657
C -0.1526 0.2399 -0.0450
H 1.2098 -2.6314 2.5344
C 0.6226 -2.1797 1.7322
C 0.0724 1.3363 -2.3345
C 0.5864 1.3021 0.6516
C 0.8278 -0.8738 -0.4468
H 1.5682 -0.4536 -1.1276
S -1.4234 -0.4281 1.0920
C -1.8592 1.9481 -0.8801
H 0.7405 2.0928 -1.9194
H 2.2542 -2.2627 0.3313
H -1.0255 -1.6472 3.0406
H 2.1590 -0.7645 1.2335
H -0.4910 1.7991 -3.1434
H 0.2499 -1.6205 -0.9964
C -0.3447 -1.1752 2.3335
H -2.5878 1.6281 -0.1389
C 1.5571 -1.5228 0.7255
N 1.1956 2.1193 1.2005
H 0.0554 -2.9781 1.2494
H 0.1889 -0.3810 2.8588
H -2.3983 2.2877 -1.7633
SMILES: CC(C)[C@]1(C#N)CCCCS1

43
C17H22O3S
C -2.5674 -3.3504 0.0471
C -2.3902 -4.7295 -0.0221
H -0.9850 -6.3569 0.1302
C 0.6997 3.5635 0.6350
C -0.2921 3.0850 -0.4247
C -1.4762 -2.5435 0.3397
H 1.7118 3.2527 0.3644
H -1.2867 3.3934 -0.0815
H 2.4794 2.7606 -1.7129
O -0.6131 -0.4318 0.8953
H 1.0665 3.3289 2.7535
C 0.3410 3.0035 2.0076
H -3.2308 -5.3716 -0.2431
H 2.1306 -3.7450 1.8586
H -3.5308 -2.8934 -0.1215
C 0.6321 2.8110 -2.8253
C 2.2662 -4.2973 0.9273
H 0.6171 -2.4338 0.7673
C -0.3353 1.5544 -0.4785
H -1.0141 4.0448 -2.2290
C -1.6860 -1.0730 0.3968
H 0.5414 4.6223 -1.6768
H 2.3685 1.5236 -2.9657
C -0.6741 1.0065 0.9052
H 1.2657 1.0671 1.7880
C 0.2756 1.4795 1.9857
H -0.6296 3.4056 2.3131
C 1.8020 2.0647 -2.2102
H -0.0631 1.0896 2.9458
H 0.6921 4.6548 0.6606
C -0.0449 -4.4699 0.4703
H -1.1199 1.2387 -1.1668
H 3.1059 -4.9765 1.0269
S 1.2364 0.7998 -1.0361
H 0.9857 3.4149 -3.6629
H -0.0731 2.0843 -3.2330
C -0.2083 -3.0928 0.5544
H -1.6992 1.3030 1.1365
H 2.4582 -3.5945 0.1151
C -0.0604 3.7202 -1.8112
O 1.1409 -5.1088 0.6465
O -2.6962 -0.5143 0.0442
C -1.1406 -5.2891 0.1863
SMILES: COc1cccc(C(=O)O[C@H]2CCC[C@H]3CCCS[C@H]32)c1

43
C17H22O3S
H 3.7505 1.6266 0.5770
H -1.8169 -4.5917 -0.9958
C -1.3938 -2.6038 4.2236
H 0.2931 2.9912 -1.2382
H -0.8139 -0.5772 4.7123
H -0.3898 2.6331 1.0698
H -0.3981 0.9139 -4.7750
C -1.4654 -3.1265 1.8715
C 0.9914 1.1712 -3.1550
H -0.9319 -1.5024 0.5478
C -0.3992 0.4647 2.3130
C -1.4747 1.7039 -3.0994
O -0.3841 1.3615 3.1198
H -2.2437 -2.8934 -0.6822
H -0.6212 -0.2276 -3.4522
H 2.7898 2.4195 -1.5639
S -1.5902 1.5286 -1.3057
H 0.9205 0.0229 -1.3395
C 1.1326 1.0549 -1.6389
O -1.7297 -4.0812 0.9418
C -0.3911 0.8139 -3.6869
C 1.7381 2.2701 0.9947
H 1.7422 0.5337 -3.6269
C -0.9938 -1.3023 3.9328
H -1.5247 -2.9116 5.2513
C 0.1306 1.9564 -0.9145
H 1.2306 2.2005 -3.4462
C 0.3075 1.9409 0.5981
C 2.7332 1.3483 0.3008
C -1.5707 -3.7095 -0.4147
H 1.8223 2.2110 2.0785
H -1.9443 -4.5240 3.4143
C -0.8227 -0.9301 2.6066
H 3.2574 0.7335 -1.7072
O -0.0321 0.6075 1.0278
C -1.0566 -1.8345 1.5656
C 2.5570 1.4085 -1.2107
C -1.6287 -3.5121 3.2046
H -2.4589 1.4395 -3.4839
H 1.9318 3.3079 0.7090
H -1.2889 2.7514 -3.3466
H -0.5417 -3.4106 -0.6224
H 2.5782 0.3233 0.6453
SMILES: COc1cccc(C(=O)O[C@H]2CCC[C@@H]3CCCS[C@H]32)c1

43
C17H22O3S
C -0.1169 -1.4462 2.5263
C -1.0676 2.1695 -1.4251
H 0.3927 -3.5000 -1.1125
H 0.2323 -5.0635 -0.3504
H -1.2945 -3.6016 0.8221
H -0.2281 5.7420 -2.6471
C 2.0668 -4.0799 0.1301
H 1.4546 4.4403 -1.3351
C 0.4867 4.0259 -1.5732
C -0.4571 4.7436 -2.3029
C -3.5738 1.1395 -2.0494
H -2.8971 0.3957 -2.4736
C 0.1759 2.7438 -1.1410
C -1.6922 4.1890 -2.5921
C 1.5909 0.3471 2.2114
H -2.4362 4.7329 -3.1561
H 2.3316 -0.2280 2.7735
H 2.2845 -4.9077 0.8039
C 1.3395 -1.4699 0.4500
H 1.2900 -1.5538 -0.6362
H 1.8389 1.4012 2.3296
H 0.0676 -3.8757 1.8889
H -4.5820 0.9575 -2.4054
O -3.2369 2.4429 -2.4829
H 0.5899 -2.0398 3.1136
H -0.5408 0.6446 2.2002
H -0.7769 -1.3628 0.4888
H 2.6491 -4.2200 -0.7789
S 2.6625 -2.5861 0.9969
O 0.7979 0.7633 -0.0375
C 1.2057 2.0028 -0.3625
H -1.2761 1.1723 -1.0741
C -0.0039 -1.8824 1.0667
H -3.5528 1.0683 -0.9604
C -2.0005 2.8992 -2.1518
C -0.2301 -3.4020 0.9495
C 0.5688 -4.0397 -0.1805
O 2.2814 2.4565 -0.0589
H 2.7319 0.1778 0.3841
H -1.1172 -1.6891 2.8914
H 0.1224 0.2889 3.7854
C 0.1927 0.0307 2.7283
C 1.7261 -0.0267 0.7469
SMILES: COc1cccc(C(=O)O[C@H]2CCC[C@@H]3CCCS[C@@H]32)c1